Computed proton affinities (gas phase, 298.15 K, ±0.5 kcal/mol)

**CC(=O)C(O)C(=O)OCS**

ion formed: atom; proton affinity (kcal/mol)
CC(=O)C(O)C(=[OH+])OCS: O; 200.6
CC(=[OH+])C(O)C(=O)OCS: O; 199.9
CC(=O)C([OH2+])C(=O)OCS: O; 195.2
CC(=O)C(O)C(=O)OC[SH2+]: S; 183.1

**CC(=O)Oc1cccc(Cl)n1**

CC(=O)Oc1cccc(Cl)[nH+]1: N; 218.9

**COC(=O)c1oc(N)cc1Cc1ccccc1**

COC(=[OH+])c1oc(N)cc1Cc1ccccc1: O; 220.0
COC(=O)c1oc([NH3+])cc1Cc1ccccc1: N; 201.2